# Computed enthalpies of homolysis (gas phase, 298.15 K, some bonds left out, ±2 kJ/mol)

## COOCCCCC(C)=O

| bond | radicals formed | enthalpy of homolysis (kJ/mol) |
| --- | --- | --- |
| C-H | COOC[CH]CCC(C)=O + [H] | 413 |
| C-H | COOCC[CH]CC(C)=O + [H] | 412 |
| C-H | [CH2]C(=O)CCCCOOC + [H] | 404 |
| C-H | COOCCC[CH]C(C)=O + [H] | 387 |
| C-C | [CH2]COOC + [CH2]CC(C)=O | 379 |
| C-C | COOCCCC[C]=O + [CH3] | 355 |
| C-C | [CH2]CCCOOC + C[C]=O | 352 |
| C-C | [CH2]CCOOC + [CH2]C(C)=O | 352 |
| C-O | CO[O] + [CH2]CCCC(C)=O | 290 |
| C-O | [CH3] + CC(=O)CCCCO[O] | 277 |
| O-O | C[O] + CC(=O)CCCC[O] | 160 |

## C#CC(C=C)NC=CS(C)=O

| bond | radicals formed | enthalpy of homolysis (kJ/mol) |
| --- | --- | --- |
| C-H | [C]#CC(C=C)NC=CS(C)=O + [H] | 567 |
| C-H | C#CC(C=C)NC=[C]S(C)=O + [H] | 477 |
| C-H | [CH]=CC(C#C)NC=CS(C)=O + [H] | 475 |
| C-H | C#CC([C]=C)NC=CS(C)=O + [H] | 469 |
| C-N | C#CC([NH])C=C + [CH]=CS(C)=O | 436 |
| C-H | C#CC(C=C)N[C]=CS(C)=O + [H] | 436 |
| C-H | C#CC(C=C)NC=CS([CH2])=O + [H] | 432 |
| C-C | [C]#C + C=C[CH]NC=CS(C)=O | 431 |
| N-H | C#CC(C=C)[N]C=CS(C)=O + [H] | 381 |
| C-C | C#C[CH]NC=CS(C)=O + [CH]=C | 336 |
| C-H | C#C[C](C=C)NC=CS(C)=O + [H] | 309 |
| C-S | [CH]=CNC(C#C)C=C + C[S]=O | 294 |
| C-N | C#C[CH]C=C + CS(=O)C=C[NH] | 220 |
| C-S | C#CC(C=C)NC=C[S]=O + [CH3] | 206 |

## O=C1CCC(Cl)N1

| bond | radicals formed | enthalpy of homolysis (kJ/mol) |
| --- | --- | --- |
| N-H | O=C1CCC(Cl)[N]1 + [H] | 472 |
| C-H | O=C1C[CH]C(Cl)N1 + [H] | 411 |
| C-H | O=C1[CH]CC(Cl)N1 + [H] | 402 |
| C-H | O=C1CC[C](Cl)N1 + [H] | 398 |
| C-Cl | O=C1CC[CH]N1 + [Cl] | 340 |

## C=CCCC(=O)N(C)CCO

| bond | radicals formed | enthalpy of homolysis (kJ/mol) |
| --- | --- | --- |
| C-H | [CH]=CCCC(=O)N(C)CCO + [H] | 466 |
| C-H | C=[C]CCC(=O)N(C)CCO + [H] | 451 |
| O-H | C=CCCC(=O)N(C)CC[O] + [H] | 444 |
| C-C | [CH]=C + [CH2]CC(=O)N(C)CCO | 421 |
| C-O | [CH2]CN(C)C(=O)CCC=C + [OH] | 404 |
| C-H | C=CC[CH]C(=O)N(C)CCO + [H] | 395 |
| C-H | C=CCCC(=O)N(C)[CH]CO + [H] | 392 |
| C-H | [CH2]N(CCO)C(=O)CCC=C + [H] | 388 |
| C-H | C=CCCC(=O)N(C)C[CH]O + [H] | 385 |
| C-N | C=CCCC(=O)[N]C + [CH2]CO | 384 |
| C-N | C=CCC[C]=O + C[N]CCO | 377 |
| C-N | C=CCCC(=O)[N]CCO + [CH3] | 369 |
| C-C | [CH2]CC=C + CN([C]=O)CCO | 365 |
| C-H | C=C[CH]CC(=O)N(C)CCO + [H] | 357 |
| C-C | [CH2]N(C)C(=O)CCC=C + [CH2]O | 335 |
| C-C | [CH2]C=C + [CH2]C(=O)N(C)CCO | 300 |

## COC(=O)CC(=C=O)c1ccccc1

| bond | radicals formed | enthalpy of homolysis (kJ/mol) |
| --- | --- | --- |
| C-H | COC(=O)CC(=C=O)c1cc[c]cc1 + [H] | 474 |
| C-H | COC(=O)CC(=C=O)c1c[c]ccc1 + [H] | 471 |
| C-H | COC(=O)CC(=C=O)c1[c]cccc1 + [H] | 471 |
| C-C | COC(=O)C[C]=C=O + [c]1ccccc1 | 447 |
| C-O | C[O] + O=[C]CC(=C=O)c1ccccc1 | 419 |
| C-H | [CH2]OC(=O)CC(=C=O)c1ccccc1 + [H] | 417 |
| C-O | [CH3] + [O]C(=O)CC(=C=O)c1ccccc1 | 366 |
| C-C | CO[C]=O + [CH2]C(=C=O)c1ccccc1 | 344 |
| C-H | COC(=O)[CH]C(=C=O)c1ccccc1 + [H] | 341 |
| C-C | [CH2]C(=O)OC + O=C=[C]c1ccccc1 | 332 |

## CCC1CN1

| bond | radicals formed | enthalpy of homolysis (kJ/mol) |
| --- | --- | --- |
| C-H | CCC1[CH]N1 + [H] | 438 |
| C-H | CC[C]1CN1 + [H] | 434 |
| C-H | [CH2]CC1CN1 + [H] | 425 |
| C-H | C[CH]C1CN1 + [H] | 406 |
| C-C | [CH2]C + [CH]1CN1 | 402 |
| N-H | CCC1C[N]1 + [H] | 395 |
| C-C | [CH3] + [CH2]C1CN1 | 363 |

## NCc1cscc1C(=O)O

| bond | radicals formed | enthalpy of homolysis (kJ/mol) |
| --- | --- | --- |
| C-H | NCc1cs[c]c1C(=O)O + [H] | 498 |
| C-H | NCc1[c]scc1C(=O)O + [H] | 492 |
| C-C | NCc1[c]csc1 + O=[C]O | 465 |
| O-H | NCc1cscc1C([O])=O + [H] | 464 |
| C-O | NCc1cscc1[C]=O + [OH] | 460 |
| C-C | [CH2]N + O=C(O)c1[c]csc1 | 423 |
| N-H | [NH]Cc1cscc1C(=O)O + [H] | 420 |
| C-H | N[CH]c1cscc1C(=O)O + [H] | 343 |
| C-N | [NH2] + [CH2]c1cscc1C(=O)O | 317 |

## O=C(C=CC(O)C1CC1)[N+](=O)[O-]

| bond | radicals formed | enthalpy of homolysis (kJ/mol) |
| --- | --- | --- |
| C-H | O=C(C=[C]C(O)C1CC1)[N+](=O)[O-] + [H] | 464 |
| C-H | O=C([C]=CC(O)C1CC1)[N+](=O)[O-] + [H] | 462 |
| C-H | O=C(C=CC(O)C1[CH]C1)[N+](=O)[O-] + [H] | 457 |
| O-H | [O]C(C=CC(=O)[N+](=O)[O-])C1CC1 + [H] | 454 |
| C-H | O=C(C=CC(O)[C]1CC1)[N+](=O)[O-] + [H] | 454 |
| C-C | [CH]=CC(=O)[N+](=O)[O-] + O[CH]C1CC1 | 421 |
| C-C | O=C(C=C[CH]O)[N+](=O)[O-] + [CH]1CC1 | 317 |
| C-O | O=C(C=C[CH]C1CC1)[N+](=O)[O-] + [OH] | 311 |
| C-H | O=C(C=C[C](O)C1CC1)[N+](=O)[O-] + [H] | 295 |
| C-N | O=[C]C=CC(O)C1CC1 + O=[N+][O-] | 213 |